Molecules relaxed and distorted, calculated positions (Å). Atoms in the order of the SMILES, hydrogens last

C=C(CN)CO/C=C/c1ccc(N)cc1

0.630 eV higher:
31
positions
C 3.510 0.027 3.399
C 3.176 0.573 2.193
C 3.983 1.628 1.574
N 4.455 1.338 0.215
C 1.949 0.049 1.475
O 1.181 1.170 1.064
C 0.054 0.942 0.308
C -0.448 -0.289 0.006
C -1.603 -0.453 -0.800
C -2.311 -1.725 -0.772
C -3.453 -1.935 -1.515
C -4.009 -0.953 -2.261
N -5.191 -1.160 -3.029
C -3.382 0.297 -2.341
C -2.256 0.532 -1.602
H 2.871 -0.716 3.860
H 4.395 0.300 3.907
H 3.373 2.551 1.468
H 4.839 1.817 2.130
H 3.586 1.259 -0.407
H 4.835 0.383 0.152
H 1.347 -0.620 2.137
H 2.250 -0.542 0.595
H -0.410 1.824 0.049
H 0.083 -1.200 0.340
H -1.882 -2.510 -0.173
H -3.899 -2.897 -1.450
H -5.742 -1.934 -2.692
H -5.693 -0.325 -3.232
H -3.816 1.102 -2.905
H -1.710 1.490 -1.690

Relaxed:
31
positions
C 3.481 0.011 3.389
C 3.146 0.538 2.211
C 3.969 1.606 1.538
N 4.400 1.303 0.176
C 1.937 0.050 1.474
O 1.191 1.183 1.047
C 0.070 0.923 0.329
C -0.417 -0.276 -0.015
C -1.639 -0.470 -0.804
C -2.283 -1.710 -0.775
C -3.452 -1.942 -1.484
C -4.025 -0.930 -2.253
N -5.172 -1.169 -3.017
C -3.381 0.309 -2.306
C -2.209 0.530 -1.600
H 2.868 -0.739 3.870
H 4.382 0.321 3.901
H 3.389 2.528 1.497
H 4.850 1.806 2.148
H 3.604 1.265 -0.446
H 4.852 0.398 0.140
H 1.323 -0.586 2.115
H 2.228 -0.532 0.592
H -0.420 1.847 0.055
H 0.080 -1.178 0.317
H -1.862 -2.509 -0.178
H -3.925 -2.915 -1.442
H -5.754 -1.909 -2.661
H -5.716 -0.344 -3.209
H -3.793 1.098 -2.921
H -1.726 1.493 -1.686

C[C@@H]1CC[C@@H]1Cc1ccccc1

Relaxed:
28
positions
C 1.233 -2.832 1.071
C 0.721 -2.460 -0.308
C 1.848 -1.985 -1.257
C 1.490 -0.523 -0.900
C 0.115 -1.031 -0.414
C -0.529 -0.378 0.797
C -0.954 1.032 0.492
C -0.105 2.109 0.742
C -0.477 3.406 0.402
C -1.709 3.644 -0.195
C -2.566 2.579 -0.449
C -2.188 1.284 -0.109
H 0.419 -2.939 1.788
H 1.921 -2.077 1.457
H 1.773 -3.778 1.031
H 0.083 -3.257 -0.691
H 2.857 -2.327 -1.028
H 1.625 -2.209 -2.299
H 2.092 -0.154 -0.069
H 1.505 0.216 -1.697
H -0.589 -1.007 -1.250
H -1.397 -0.963 1.109
H 0.175 -0.376 1.632
H 0.855 1.931 1.212
H 0.194 4.230 0.607
H -2.002 4.651 -0.457
H -3.529 2.755 -0.907
H -2.860 0.459 -0.307

0.474 eV higher:
28
positions
C 1.198 -2.822 1.049
C 0.703 -2.443 -0.325
C 1.835 -1.976 -1.271
C 1.476 -0.525 -0.928
C 0.087 -1.016 -0.388
C -0.508 -0.374 0.816
C -0.946 0.987 0.482
C -0.112 2.080 0.740
C -0.476 3.418 0.384
C -1.684 3.636 -0.230
C -2.541 2.598 -0.436
C -2.195 1.245 -0.125
H 0.402 -2.976 1.810
H 1.929 -2.107 1.442
H 1.759 -3.788 1.028
H 0.113 -3.270 -0.708
H 2.891 -2.344 -1.009
H 1.635 -2.184 -2.304
H 2.087 -0.164 -0.071
H 1.547 0.243 -1.681
H -0.580 -0.997 -1.242
H -1.388 -0.961 1.143
H 0.186 -0.344 1.581
H 0.841 1.943 1.191
H 0.171 4.246 0.612
H -2.007 4.682 -0.452
H -3.488 2.738 -0.898
H -2.863 0.472 -0.355

NCC(=O)/C=C\CF

5.773 eV higher:
16
positions
N -0.512 0.977 2.850
C -0.374 -0.212 2.192
C -0.031 0.201 0.451
O -0.164 1.154 -0.032
C 0.268 -1.089 -0.321
C 0.194 -0.890 -1.644
C 0.495 0.267 -2.405
F 0.746 -0.082 -3.864
H 0.165 1.596 2.644
H -1.236 1.459 2.377
H 0.590 -0.617 2.207
H -1.153 -0.623 2.157
H 0.215 -2.137 0.218
H 0.336 -1.953 -2.388
H -0.538 0.824 -2.546
H 1.041 0.951 -2.090

Relaxed:
16
positions
N -0.516 1.058 2.800
C -0.280 -0.116 1.991
C -0.086 0.128 0.504
O -0.117 1.250 0.033
C 0.147 -1.065 -0.333
C 0.336 -0.992 -1.657
C 0.344 0.255 -2.477
F 0.572 -0.096 -3.802
H 0.249 1.708 2.678
H -1.333 1.544 2.454
H 0.603 -0.645 2.357
H -1.110 -0.818 2.107
H 0.162 -2.030 0.156
H 0.503 -1.901 -2.221
H -0.605 0.783 -2.422
H 1.131 0.940 -2.165

C=CCS/C=C/CCO

Relaxed:
21
positions
C 0.879 -0.566 -4.623
C 1.351 -0.490 -3.380
C 0.663 0.249 -2.281
S 0.087 -0.940 -1.031
C -0.128 0.136 0.334
C -1.104 -0.010 1.237
C -1.178 0.785 2.502
C -0.705 -0.038 3.699
O 0.659 -0.394 3.590
H 1.406 -1.112 -5.391
H -0.048 -0.079 -4.901
H 2.272 -0.996 -3.116
H 1.354 0.931 -1.784
H -0.183 0.819 -2.663
H 0.622 0.911 0.455
H -1.848 -0.786 1.086
H -2.206 1.106 2.684
H -0.553 1.674 2.423
H -1.333 -0.929 3.806
H -0.792 0.547 4.612
H 0.781 -0.817 2.737

2.164 eV higher:
21
positions
C 0.879 -0.566 -4.623
C 1.351 -0.490 -3.380
C 0.663 0.249 -2.281
S 0.087 -0.940 -1.031
C -0.128 0.136 0.334
C -1.104 -0.010 1.237
C -1.178 0.785 2.502
C -0.679 -0.213 3.425
O 0.659 -0.394 3.590
H 1.406 -1.112 -5.391
H -0.048 -0.079 -4.901
H 2.272 -0.996 -3.116
H 1.354 0.931 -1.784
H -0.183 0.819 -2.663
H 0.622 0.911 0.455
H -1.848 -0.786 1.086
H -2.206 1.106 2.684
H -0.553 1.674 2.423
H -1.333 -0.929 3.806
H -0.792 0.547 4.612
H 0.781 -0.817 2.737